**Electron affinities of radicals (calculated, gas phase, 298.15 K, ±0.02 eV)**

radical: anion, electron affinity (eV)
- C=C(C)CC(=N)C[NH]: C=C(C)CC(=N)C[NH-], 1.296
- [O]Cc1ccco1: [O-]Cc1ccco1, 2.149
- [CH2]S(=O)(=O)CC=NC: [CH2-]S(=O)(=O)CC=NC, 2.364
- CN=C[CH]S(C)(=O)=O: CN=C[CH-]S(C)(=O)=O, 2.631
- NC(=O)[CH]C(=O)NCF: NC(=O)[CH-]C(=O)NCF, 2.836
- OCc1ccncc1[S]: OCc1ccncc1[S-], 3.008
- [C]#CC#CCC: [C-]#CC#CCC, 3.285
- [NH]C(=O)CC(=O)NCF: [NH-]C(=O)CC(=O)NCF, 3.666
- NC(=O)CC(=O)[N]CF: NC(=O)CC(=O)[N-]CF, 3.683
- [O]B(O)C=CCO: [O-]B(O)C=CCO, 3.735